# Enthalpies of homolysis, calculated (isolated molecules, 298.15 K, from a machine-learned potential, ±2 kJ/mol)

## C=CCC(=O)C(O)c1ccc(OC)cc1

bond: radicals formed | enthalpy of homolysis (kJ/mol)
C-H: C=CCC(=O)C(O)c1c[c]c(OC)cc1 + hydrogen atom, [H] | 470.2
C-H: C=CCC(=O)C(O)c1[c]cc(OC)cc1 + hydrogen atom, [H] | 468.7
C-H: [CH]=CCC(=O)C(O)c1ccc(OC)cc1 + hydrogen atom, [H] | 464.5
C-H: C=[C]CC(=O)C(O)c1ccc(OC)cc1 + hydrogen atom, [H] | 454.1
O-H: C=CCC(=O)C([O])c1ccc(OC)cc1 + hydrogen atom, [H] | 444.4
C-O: C=CCC(=O)C(O)c1cc[c]cc1 + methoxy radical, C[O] | 427.0
C-H: [CH2]Oc1ccc(C(O)C(=O)CC=C)cc1 + hydrogen atom, [H] | 408.3
C-C: vinyl radical, [CH]=C + [CH2]C(=O)C(O)c1ccc(OC)cc1 | 394.3
C-C: C=CCC(=O)[CH]O + COc1cc[c]cc1 | 358.1
C-H: C=C[CH]C(=O)C(O)c1ccc(OC)cc1 + hydrogen atom, [H] | 335.3
C-O: C=CCC(=O)[CH]c1ccc(OC)cc1 + hydroxyl radical, [OH] | 332.6
C-H: C=CCC(=O)[C](O)c1ccc(OC)cc1 + hydrogen atom, [H] | 311.6
C-C: allyl radical, [CH2]C=C + COc1ccc(C(O)[C]=O)cc1 | 304.2
C-C: C=CC[C]=O + COc1ccc([CH]O)cc1 | 297.3
C-O: C=CCC(=O)C(O)c1ccc([O])cc1 + methyl radical, [CH3] | 271.2

## CC(=O)OCOCS(C)(=O)=O

C-H: [CH2]S(=O)(=O)COCOC(C)=O + hydrogen atom, [H] | 438.6
C-H: CC(=O)O[CH]OCS(C)(=O)=O + hydrogen atom, [H] | 419.4
C-H: [CH2]C(=O)OCOCS(C)(=O)=O + hydrogen atom, [H] | 414.9
C-H: CC(=O)OCO[CH]S(C)(=O)=O + hydrogen atom, [H] | 413.0
C-C: methyl radical, [CH3] + CS(=O)(=O)COCO[C]=O | 404.3
C-O: acetyl radical, C[C]=O + CS(=O)(=O)COC[O] | 403.3
C-O: [CH2]OC(C)=O + CS(=O)(=O)C[O] | 383.9
C-O: CC([O])=O + [CH2]OCS(C)(=O)=O | 382.1
C-O: CC(=O)OC[O] + [CH2]S(C)(=O)=O | 360.1
C-S: CC(=O)OCOC[S](=O)=O + methyl radical, [CH3] | 302.4
C-S: [CH2]OCOC(C)=O + C[S](=O)=O | 286.7

## CC(=O)c1ccnc(C(C)=O)c1

C-H: CC(=O)c1[c]c(C(C)=O)ncc1 + hydrogen atom, [H] | 478.1
C-H: CC(=O)c1[c]cnc(C(C)=O)c1 + hydrogen atom, [H] | 477.1
C-H: CC(=O)c1c[c]nc(C(C)=O)c1 + hydrogen atom, [H] | 453.3
C-H: [CH2]C(=O)c1ccnc(C(C)=O)c1 + hydrogen atom, [H] | 403.1
C-C: acetyl radical, C[C]=O + CC(=O)c1c[c]ccn1 | 402.6
C-H: [CH2]C(=O)c1cc(C(C)=O)ccn1 + hydrogen atom, [H] | 399.8
C-C: CC(=O)c1c[c]ncc1 + acetyl radical, C[C]=O | 395.1
C-C: CC(=O)c1ccnc([C]=O)c1 + methyl radical, [CH3] | 373.0
C-C: methyl radical, [CH3] + CC(=O)c1cc([C]=O)ccn1 | 364.0

## C=CN1CC(C(C)=O)CC1=O

C-H: [CH]=CN1CC(C(C)=O)CC1=O + hydrogen atom, [H] | 472.6
C-H: C=[C]N1CC(C(C)=O)CC1=O + hydrogen atom, [H] | 468.9
C-N: vinyl radical, [CH]=C + CC(=O)C1C[N]C(=O)C1 | 460.6
C-H: [CH2]C(=O)C1CC(=O)N(C=C)C1 + hydrogen atom, [H] | 402.7
C-H: C=CN1CC(C(C)=O)[CH]C1=O + hydrogen atom, [H] | 394.5
C-H: C=CN1[CH]C(C(C)=O)CC1=O + hydrogen atom, [H] | 389.0
C-H: C=CN1C[C](C(C)=O)CC1=O + hydrogen atom, [H] | 367.7
C-C: C=CN1CC([C]=O)CC1=O + methyl radical, [CH3] | 357.8
C-C: C=CN1C[CH]CC1=O + acetyl radical, C[C]=O | 336.0

## C=Cc1nc(CC)cc(CO)n1

C-C: vinyl radical, [CH]=C + CCc1cc(CO)n[c]n1 | 480.9
C-H: C=Cc1nc(CC)[c]c(CO)n1 + hydrogen atom, [H] | 479.1
C-H: [CH]=Cc1nc(CC)cc(CO)n1 + hydrogen atom, [H] | 470.5
C-H: C=[C]c1nc(CC)cc(CO)n1 + hydrogen atom, [H] | 469.8
O-H: C=Cc1nc(CC)cc(C[O])n1 + hydrogen atom, [H] | 445.5
C-H: [CH2]Cc1cc(CO)nc(C=C)n1 + hydrogen atom, [H] | 426.7
C-C: C=Cc1n[c]cc(CO)n1 + ethyl radical, [CH2]C | 417.2
C-C: C=Cc1n[c]cc(CC)n1 + [CH2]O | 406.0
C-H: C=Cc1nc([CH]C)cc(CO)n1 + hydrogen atom, [H] | 369.3
C-O: [CH2]c1cc(CC)nc(C=C)n1 + hydroxyl radical, [OH] | 357.3
C-C: [CH2]c1cc(CO)nc(C=C)n1 + methyl radical, [CH3] | 336.1
C-H: C=Cc1nc([CH]O)cc(CC)n1 + hydrogen atom, [H] | 331.7

## C1CC2NC2CCN1

C-H: C1C[C]2NC2CCN1 + hydrogen atom, [H] | 426.9
C-H: [CH]1CNCCC2NC12 + hydrogen atom, [H] | 399.4
N-H: C1CC2[N]C2CCN1 + hydrogen atom, [H] | 394.6
N-H: C1CC2NC2CC[N]1 + hydrogen atom, [H] | 394.0
C-H: [CH]1CC2NC2CCN1 + hydrogen atom, [H] | 386.7

## CSc1nc(C2CC2)c[nH]1

C-H: CSc1nc(C2CC2)[c][nH]1 + hydrogen atom, [H] | 504.5
C-C: CSc1n[c]c[nH]1 + [CH]1CC1 | 500.2
C-H: CSc1nc(C2[CH]C2)c[nH]1 + hydrogen atom, [H] | 454.5
C-H: CSc1nc([C]2CC2)c[nH]1 + hydrogen atom, [H] | 419.4
C-H: [CH2]Sc1nc(C2CC2)c[nH]1 + hydrogen atom, [H] | 398.7
C-S: C[S] + [c]1nc(C2CC2)c[nH]1 | 382.8
N-H: CSC1=NC(C2CC2)=C[N]1 + hydrogen atom, [H] | 347.1
C-S: methyl radical, [CH3] + [S]c1nc(C2CC2)c[nH]1 | 260.7